Conformers, computed (isolated molecules, atoms numbered as in the SMILES, hydrogens last, ±0.4 kJ/mol)

**OC(O)(CC1CC1)C(F)(F)F**

conformer: shape | energy above the lowest (kJ/mol)
1: H12-O1-C2-O3 -48°; O1-C2-O3-H13 -81°; O1-C2-C4-C5 67°; C2-C4-C5-C6 157°; O1-C2-C8-F9 61° | 0.0
2: H12-O1-C2-O3 50°; O1-C2-O3-H13 68°; O1-C2-C4-C5 -82°; C2-C4-C5-C6 143°; O1-C2-C8-F9 -64° | 6.7
3: H12-O1-C2-O3 -53°; O1-C2-O3-H13 -160°; O1-C2-C4-C5 175°; C2-C4-C5-C6 -83°; O1-C2-C8-F9 69° | 7.3
4: H12-O1-C2-O3 56°; O1-C2-O3-H13 62°; O1-C2-C4-C5 179°; C2-C4-C5-C6 -166°; O1-C2-C8-F9 -69° | 9.2
5: H12-O1-C2-O3 72°; O1-C2-O3-H13 52°; O1-C2-C4-C5 -179°; C2-C4-C5-C6 167°; O1-C2-C8-F9 65° | 11.2

**CN(C)[N@]1C[C@@H]1CO**

1: C1-N2-N4-C5 161°; C5-C6-C7-O8 -20°; C6-C7-O8-H20 -51° | 0.0
2: C1-N2-N4-C5 -85°; C5-C6-C7-O8 -162°; C6-C7-O8-H20 -177° | 14.2
3: C1-N2-N4-C5 171°; C5-C6-C7-O8 -145°; C6-C7-O8-H20 79° | 15.9
4: C1-N2-N4-C5 158°; C5-C6-C7-O8 86°; C6-C7-O8-H20 -60° | 18.2